# Conformers of C=CC[C@H]1C[C@@H]1/C=C\CO (calculated, isolated molecules, atoms numbered as in the SMILES, hydrogens last, from a machine-learned potential, ±0.4 kJ/mol)

conformer: shape | relative energy (kJ/mol)
- 1: C1-C2-C3-C4 4°; C2-C3-C4-C5 -150°; C5-C6-C7-C8 154°; C7-C8-C9-O10 117°; C8-C9-O10-H24 -57° | 0.00
- 2: C1-C2-C3-C4 -120°; C2-C3-C4-C5 -152°; C5-C6-C7-C8 145°; C7-C8-C9-O10 119°; C8-C9-O10-H24 -52° | 2.67
- 3: C1-C2-C3-C4 119°; C2-C3-C4-C5 83°; C5-C6-C7-C8 -128°; C7-C8-C9-O10 122°; C8-C9-O10-H24 -55° | 9.95
- 4: C1-C2-C3-C4 -121°; C2-C3-C4-C5 -152°; C5-C6-C7-C8 62°; C7-C8-C9-O10 -127°; C8-C9-O10-H24 56° | 11.03
- 5: C1-C2-C3-C4 -118°; C2-C3-C4-C5 81°; C5-C6-C7-C8 -128°; C7-C8-C9-O10 121°; C8-C9-O10-H24 -53° | 11.33